Computed conformers (isolated molecules, atoms numbered as in the SMILES, hydrogens last, ±0.004 eV)

CN(C)[C@@H]1CCC[C@H]2CC[C@@H](Cl)OCC[C@@H]21

| conformer | shape | relative energy (eV) |
| --- | --- | --- |
| 1 | C1-N2-C4-C5 -176° | 0.000 |
| 2 | C1-N2-C4-C5 28° | 0.101 |
| 3 | C1-N2-C4-C5 44° | 0.138 |
| 4 | C1-N2-C4-C5 -59° | 0.149 |

CN(C)[C@@H]1CCC[C@H]2CC[C@H](Cl)OCC[C@@H]21

| conformer | shape | relative energy (eV) |
| --- | --- | --- |
| 1 | C1-N2-C4-C5 -57° | 0.000 |
| 2 | C1-N2-C4-C5 -175° | 0.069 |
| 3 | C1-N2-C4-C5 100°; N2 on C4 axial; C9 on C8 equatorial; C15 on C16 equatorial | 0.127 |
| 4 | C1-N2-C4-C5 180°; N2 on C4 axial; C9 on C8 equatorial; C15 on C16 equatorial | 0.128 |
| 5 | C1-N2-C4-C5 -65° | 0.174 |

CS(=O)(=O)COC(=O)c1cccc(CO)c1

| conformer | shape | relative energy (eV) |
| --- | --- | --- |
| 1 | C1-S2-C5-O6 -67°; S2-C5-O6-C7 98°; C5-O6-C7-O8 0°; O6-C7-C9-C10 -176°; C12-C13-C14-O15 42° | 0.000 |
| 2 | C1-S2-C5-O6 -68°; S2-C5-O6-C7 97°; C5-O6-C7-O8 0°; O6-C7-C9-C10 2°; C12-C13-C14-O15 -45° | 0.001 |
| 3 | C1-S2-C5-O6 -66°; S2-C5-O6-C7 98°; C5-O6-C7-O8 1°; O6-C7-C9-C10 -176°; C12-C13-C14-O15 -4° | 0.016 |
| 4 | C1-S2-C5-O6 -98°; S2-C5-O6-C7 81°; C5-O6-C7-O8 3°; O6-C7-C9-C10 7°; C12-C13-C14-O15 42° | 0.017 |
| 5 | C1-S2-C5-O6 -65°; S2-C5-O6-C7 98°; C5-O6-C7-O8 0°; O6-C7-C9-C10 5°; C12-C13-C14-O15 -4° | 0.021 |

C=C(C)[C@@H](F)CCOC

| conformer | shape | relative energy (eV) |
| --- | --- | --- |
| 1 | C1-C2-C4-F5 126°; C2-C4-C6-C7 177°; C4-C6-C7-O8 -64°; C6-C7-O8-C9 175° | 0.000 |
| 2 | C1-C2-C4-F5 130°; C2-C4-C6-C7 62°; C4-C6-C7-O8 60°; C6-C7-O8-C9 -178° | 0.002 |
| 3 | C1-C2-C4-F5 -11°; C2-C4-C6-C7 175°; C4-C6-C7-O8 -66°; C6-C7-O8-C9 177° | 0.006 |
| 4 | C1-C2-C4-F5 -4°; C2-C4-C6-C7 -55°; C4-C6-C7-O8 84°; C6-C7-O8-C9 -172° | 0.036 |
| 5 | C1-C2-C4-F5 123°; C2-C4-C6-C7 177°; C4-C6-C7-O8 -178°; C6-C7-O8-C9 -177° | 0.042 |

COc1ccc(C[SiH2]c2ccco2)cc1

| conformer | shape | relative energy (eV) |
| --- | --- | --- |
| 1 | C1-O2-C3-C4 178°; C5-C6-C7-Si8 -93°; C6-C7-Si8-C9 -58°; C7-Si8-C9-C10 114° | 0.000 |
| 2 | C1-O2-C3-C4 1°; C5-C6-C7-Si8 -96°; C6-C7-Si8-C9 -57°; C7-Si8-C9-C10 114° | 0.001 |
| 3 | C1-O2-C3-C4 0°; C5-C6-C7-Si8 -98°; C6-C7-Si8-C9 -59°; C7-Si8-C9-C10 118° | 0.001 |
| 4 | C1-O2-C3-C4 0°; C5-C6-C7-Si8 90°; C6-C7-Si8-C9 -56°; C7-Si8-C9-C10 119° | 0.001 |
| 5 | C1-O2-C3-C4 -1°; C5-C6-C7-Si8 -86°; C6-C7-Si8-C9 179°; C7-Si8-C9-C10 124° | 0.036 |

CC[C@@H]1CCC[C@@H]1Br

| conformer | shape | relative energy (eV) |
| --- | --- | --- |
| 1 | C1-C2-C3-C4 180° | 0.000 |
| 2 | C1-C2-C3-C4 -68° | 0.102 |
| 3 | C1-C2-C3-C4 -148° | 0.169 |
| 4 | C1-C2-C3-C4 57° | 0.173 |